Calculated reaction thermochemistry (isolated molecules, 298.15 K, ±0.03 eV):

reaction	type	ΔH (eV)
N#Cc1cccc(CN)c1 + methane, C → methylamine, CN + Cc1cccc(C#N)c1	exchange of groups with methane	0.177
N#Cc1cccc(CN)c1 + chlorine, ClCl → N#Cc1cc(CN)ccc1Cl + hydrogen chloride, Cl	chlorination of the aromatic ring	-1.187
N#Cc1cccc(CN)c1 + nitric acid, O[N+](=O)[O-] → N#Cc1cc(CN)cc([N+](=O)[O-])c1 + water, O	nitration of the aromatic ring with nitric acid	-1.231
N#Cc1cccc(CN)c1 + nitric acid, O[N+](=O)[O-] → N#Cc1cc(CN)ccc1[N+](=O)[O-] + water, O	nitration of the aromatic ring with nitric acid	-1.041